Bond lengths and angles (computed, gas phase, atoms numbered as in the SMILES, hydrogens last)

**CCO[C@]1(C(=O)O/C=N/O)C[C@@H]2CC[C@H](CN)[C@@H]2[C@@H]1S(N)(=O)=O**

bond: length (Å)
C1-C2: 1.508
C2-O3: 1.429
O3-C4: 1.400
C4-C5: 1.533
C5=O6: 1.197
C5-O7: 1.365
O7-C8: 1.366
C8=N9: 1.266
N9-O10: 1.401
C4-C11: 1.536
C11-C12: 1.526
C12-C13: 1.553
C13-C14: 1.534
C14-C15: 1.524
C15-C16: 1.521
C16-N17: 1.466
C15-C18: 1.540
C18-C19: 1.566
C19-S20: 1.787
S20-N21: 1.646
S20=O22: 1.433
S20=O23: 1.425
C19-C4: 1.549
C18-C12: 1.554

angle: value (degrees)
C1-C2-O3: 107.0
C2-O3-C4: 117.5
O3-C4-C5: 108.9
O3-C4-C11: 114.4
O3-C4-C19: 108.3
C5-C4-C11: 111.5
C5-C4-C19: 111.7
C11-C4-C19: 101.8
C4-C5-O6: 125.9
C4-C5-O7: 110.4
O6-C5-O7: 123.6
C5-O7-C8: 116.6
O7-C8-N9: 115.9
C8-N9-O10: 109.2

**CCO[C@]1(C(=O)O/C=N/O)C[C@@H]2CC[C@@H](CN)[C@H]2[C@H]1S(N)(=O)=O**

bond: length (Å)
C1-C2: 1.508
C2-O3: 1.423
O3-C4: 1.406
C4-C5: 1.540
C5=O6: 1.194
C5-O7: 1.367
O7-C8: 1.364
C8=N9: 1.267
N9-O10: 1.398
C4-C11: 1.546
C11-C12: 1.514
C12-C13: 1.518
C13-C14: 1.555
C14-C15: 1.564
C15-C16: 1.532
C16-N17: 1.466
C15-C18: 1.542
C18-C19: 1.551
C19-S20: 1.779
S20-N21: 1.629
S20=O22: 1.429
S20=O23: 1.435
C19-C4: 1.574
C18-C12: 1.520

angle: value (degrees)
C1-C2-O3: 107.3
C2-O3-C4: 114.6
O3-C4-C5: 109.9
O3-C4-C11: 114.9
O3-C4-C19: 106.1
C5-C4-C11: 108.3
C5-C4-C19: 113.1
C11-C4-C19: 104.4
C4-C5-O6: 126.3
C4-C5-O7: 110.2
O6-C5-O7: 123.5
C5-O7-C8: 116.7
O7-C8-N9: 114.6
C8-N9-O10: 109.9